Calculated positions (Å) and forces (eV/Å, ±0.009), distorted molecules. Atoms in the order of the SMILES, hydrogens last

## COc1ccc(CC(=S)OCSC)cc1

Energy above the relaxed shape: 2.222 eV

atom x y z Fx Fy Fz
C1 4.164 -1.051 -0.147 0.766 1.896 -2.781
O2 3.382 0.011 -0.713 -0.573 0.538 -0.450
C3 1.977 -0.156 -0.973 8.167 -2.684 3.083
C4 1.382 0.868 -1.411 -3.797 8.133 -4.327
C5 -0.006 0.800 -1.716 1.384 1.549 0.900
C6 -0.683 -0.314 -1.322 -1.481 -2.091 0.507
C7 -2.183 -0.411 -1.501 0.236 -0.485 0.049
C8 -2.928 -0.423 -0.229 0.954 1.250 2.250
S9 -3.662 -1.650 0.524 -0.301 -0.229 -0.306
O10 -2.657 0.773 0.398 0.327 -0.209 -2.518
C11 -2.873 0.997 1.735 -0.968 -2.369 0.631
S12 -1.627 0.341 2.789 -0.709 -1.836 1.623
C13 -0.222 1.276 2.354 -1.785 2.790 -1.999
C14 -0.028 -1.419 -0.736 4.782 4.616 -1.493
C15 1.420 -1.282 -0.598 -4.389 -5.297 1.661
H16 4.131 -1.884 -0.819 -0.025 -0.830 0.075
H17 3.884 -1.216 0.817 -1.016 -1.019 2.629
H18 5.202 -0.678 -0.108 -0.538 -0.019 -0.238
H19 1.916 1.874 -1.664 -0.765 -2.217 0.635
H20 -0.513 1.724 -2.046 0.223 -0.845 0.003
H21 -2.487 -1.294 -1.999 0.026 -0.992 -0.754
H22 -2.488 0.402 -2.090 -0.597 1.245 -0.747
H23 -2.941 2.008 1.872 -0.123 2.685 0.134
H24 -3.827 0.533 2.008 0.212 -0.021 0.391
H25 -0.552 2.382 2.386 1.138 -1.472 0.289
H26 -0.058 1.053 1.311 0.579 0.060 -0.378
H27 0.621 1.016 2.917 0.962 -0.127 0.994
H28 -0.425 -2.309 -0.556 -2.096 -3.346 0.988
H29 1.966 -2.145 -0.110 -0.593 1.329 -0.853

## O/N=C(/Cc1ccncc1)C1CCC1

Energy above the relaxed shape: 5.417 eV

atom x y z Fx Fy Fz
O1 3.181 0.587 -0.790 3.758 0.252 0.057
N2 2.626 -0.204 0.223 0.495 0.621 -0.491
C3 1.388 -0.322 -0.046 -0.154 -0.078 1.796
C4 0.674 -1.042 1.098 1.995 -5.750 -8.425
C5 -0.378 -0.396 1.598 -8.296 3.443 4.781
C6 -0.203 0.885 2.086 4.975 4.034 -0.330
C7 -1.010 1.759 2.786 -6.001 -7.503 -1.538
N8 -2.406 1.177 3.000 4.148 2.701 0.025
C9 -2.522 -0.045 2.548 -7.971 -0.127 3.060
C10 -1.788 -0.863 1.885 9.093 -3.945 -3.986
C11 0.734 0.250 -1.241 -0.730 2.078 0.385
C12 -0.781 -0.060 -1.579 -1.113 4.399 3.450
C13 -0.371 -0.018 -3.021 -4.376 -2.793 -1.515
C14 0.965 -0.380 -2.594 5.367 -0.424 -2.839
H15 4.194 0.606 -0.590 -2.911 -0.163 -0.402
H16 1.440 -1.487 1.648 0.808 -0.548 1.507
H17 0.197 -1.970 0.350 1.106 1.625 2.348
H18 0.890 1.412 1.866 -2.500 -1.583 0.474
H19 -0.962 2.730 2.990 0.809 3.569 0.974
H20 -3.607 -0.606 2.760 2.305 1.919 -0.182
H21 -1.823 -1.969 1.636 -1.211 1.538 0.431
H22 0.902 1.427 -1.261 -0.209 -2.465 -0.081
H23 -1.094 -0.914 -1.070 -0.346 -2.082 -0.110
H24 -1.524 0.733 -1.059 1.454 -1.321 -1.691
H25 -0.909 -0.781 -3.642 0.494 0.255 0.401
H26 -0.708 0.867 -3.516 1.032 1.139 -0.035
H27 1.218 -1.500 -2.572 -1.001 1.432 0.327
H28 1.803 -0.013 -3.319 -1.018 -0.222 1.609

## CP(C)CO/C=C/S(C)(=O)=O

Energy above the relaxed shape: 0.511 eV

atom x y z Fx Fy Fz
C1 0.590 2.993 -1.583 0.019 -0.005 0.031
P2 -0.285 1.678 -2.515 -0.121 -0.127 -0.071
C3 -2.024 2.129 -2.148 0.008 -0.002 0.029
C4 -0.079 0.283 -1.331 -1.945 -2.426 -0.852
O5 -0.476 0.644 -0.003 0.009 -0.138 -0.355
C6 -0.352 -0.297 0.936 0.021 -0.050 0.088
C7 0.097 -1.550 0.778 0.001 0.000 0.017
S8 0.088 -2.605 2.163 -0.022 -0.022 -0.037
C9 1.799 -2.817 2.548 -0.004 -0.020 0.037
O10 -0.414 -3.879 1.742 0.011 0.013 0.007
O11 -0.521 -1.911 3.261 -0.005 0.011 0.028
H12 0.230 3.076 -0.560 0.000 0.017 0.017
H13 0.440 3.942 -2.096 -0.003 -0.021 -0.002
H14 1.660 2.784 -1.575 -0.001 0.006 0.003
H15 -2.191 2.281 -1.083 0.003 -0.002 -0.018
H16 -2.688 1.345 -2.509 0.005 -0.012 -0.002
H17 -2.266 3.045 -2.684 -0.004 0.023 -0.009
H18 -0.801 -0.733 -1.740 2.124 2.924 1.169
H19 0.971 -0.023 -1.324 -0.110 -0.190 -0.028
H20 -0.676 0.049 1.908 0.000 0.000 0.000
H21 0.411 -1.993 -0.153 0.007 -0.002 -0.018
H22 2.307 -3.242 1.687 0.006 -0.008 -0.016
H23 2.224 -1.858 2.826 0.004 0.020 0.003
H24 1.835 -3.511 3.386 -0.005 0.009 -0.020

## Nc1ccc(/C=C\CCl)cc1

Energy above the relaxed shape: 0.893 eV

atom x y z Fx Fy Fz
N1 2.512 2.691 -0.392 0.258 0.540 -4.013
C2 1.663 1.594 -0.489 1.041 0.497 4.497
C3 1.086 1.139 -1.570 -0.255 -0.481 -5.719
C4 0.226 0.051 -1.652 -0.215 0.338 -0.058
C5 -0.232 -0.553 -0.530 2.249 1.067 2.531
C6 -1.055 -1.693 -0.515 -0.271 -1.314 -3.165
C7 -2.020 -2.014 0.307 -1.228 -1.085 1.303
C8 -2.378 -1.269 1.533 -1.370 0.104 0.135
Cl9 -1.707 -1.965 3.057 -0.202 -0.019 -0.274
C10 0.394 -0.089 0.679 -1.714 -1.947 1.200
C11 1.294 0.910 0.704 0.145 1.118 -1.097
H12 3.118 2.785 0.369 0.684 -0.301 1.287
H13 3.041 2.875 -1.302 -1.136 -0.260 1.923
H14 1.393 1.514 -2.570 -0.187 0.142 0.786
H15 -0.113 -0.293 -2.598 -0.143 -0.077 -0.744
H16 -0.973 -2.293 -1.461 -0.145 0.366 0.996
H17 -2.622 -2.895 0.079 0.215 0.188 0.197
H18 -3.476 -1.195 1.626 0.470 -0.548 0.267
H19 -2.084 -0.247 1.514 0.710 0.664 -0.092
H20 0.134 -0.619 1.649 0.415 0.788 -1.326
H21 1.642 1.296 1.610 0.680 0.222 1.361

## CC(=O)N/C=C/[C@H](C=O)[C@@H]1CO1

Energy above the relaxed shape: 0.919 eV

atom x y z Fx Fy Fz
C1 2.101 2.761 2.635 -1.323 0.645 0.785
C2 1.477 1.439 2.216 0.791 -1.775 4.353
O3 1.300 0.511 3.044 0.160 1.886 -1.280
N4 1.221 1.234 0.934 0.241 3.421 -2.813
C5 0.553 0.162 0.483 -1.576 -3.201 -3.365
C6 0.173 -0.112 -0.829 1.877 3.884 2.584
C7 -0.496 -1.334 -1.238 1.857 0.365 -2.412
C8 0.237 -1.875 -2.565 0.065 0.880 0.612
O9 1.177 -1.355 -3.135 -0.983 -0.240 0.807
C10 -1.932 -1.113 -1.510 -0.109 -0.201 -1.076
C11 -2.947 -1.488 -0.548 0.824 -0.912 -0.126
O12 -2.655 -2.307 -1.737 -0.460 -0.266 0.864
H13 2.962 2.655 3.307 -0.367 -0.309 -0.393
H14 1.360 3.444 3.164 0.649 -1.204 -0.482
H15 2.356 3.313 1.764 0.643 0.542 -0.780
H16 1.327 2.044 0.267 -0.074 -1.370 1.145
H17 0.402 -0.622 1.189 -0.005 -0.130 0.714
H18 0.398 0.750 -1.519 -0.472 -1.301 0.166
H19 -0.282 -2.090 -0.526 -0.367 -0.946 0.857
H20 -0.186 -2.804 -2.922 -0.258 -0.547 -0.286
H21 -2.157 -0.373 -2.287 0.153 0.127 0.526
H22 -2.628 -1.915 0.425 -0.424 0.307 -0.823
H23 -3.885 -1.014 -0.661 -0.842 0.344 0.421

## COc1ccc(/C=C\C=N/OC(C)=O)cc1

Energy above the relaxed shape: 0.350 eV

atom x y z Fx Fy Fz
C1 4.428 -1.370 -2.417 0.023 0.013 0.026
O2 3.328 -2.255 -2.505 -0.017 -0.007 0.001
C3 2.267 -2.002 -1.699 -0.002 -0.007 0.004
C4 1.203 -2.904 -1.795 -0.002 0.007 0.001
C5 0.082 -2.735 -1.007 0.064 0.038 -0.008
C6 -0.029 -1.653 -0.119 0.201 -0.348 -0.132
C7 -1.244 -1.514 0.687 1.809 -1.861 -1.161
C8 -1.776 -0.369 0.993 -4.993 0.769 3.791
C9 -1.488 0.942 0.577 1.154 0.946 -1.091
N10 -1.912 2.078 1.001 -0.204 -0.135 0.122
O11 -2.770 1.896 2.108 0.042 -0.049 0.033
C12 -3.301 3.063 2.593 -0.001 0.034 -0.029
C13 -2.926 4.341 1.909 0.006 0.034 0.022
O14 -4.034 2.971 3.534 -0.016 0.000 0.025
C15 1.052 -0.779 -0.020 -0.033 -0.008 0.031
C16 2.195 -0.942 -0.800 -0.005 -0.006 -0.031
H17 4.138 -0.353 -2.685 -0.003 -0.007 0.000
H18 5.163 -1.736 -3.124 -0.001 0.002 -0.006
H19 4.856 -1.373 -1.412 -0.007 0.000 -0.020
H20 1.284 -3.730 -2.486 0.006 -0.009 -0.012
H21 -0.733 -3.441 -1.084 -0.012 -0.015 -0.001
H22 -1.696 -2.445 1.013 -0.094 0.163 0.057
H23 -2.725 -0.430 1.702 2.025 0.181 -1.508
H24 -0.815 1.032 -0.266 0.040 0.295 -0.097
H25 -3.435 5.149 2.424 0.015 -0.022 -0.019
H26 -3.215 4.310 0.861 -0.005 -0.002 -0.005
H27 -1.849 4.486 1.936 -0.009 -0.003 0.003
H28 1.026 0.024 0.704 0.006 -0.013 -0.003
H29 3.014 -0.251 -0.686 0.012 0.011 0.005

## C=C(C)C(C(=O)O)C(=O)O

Energy above the relaxed shape: 1.290 eV

atom x y z Fx Fy Fz
C1 -0.572 1.482 1.440 -1.680 -3.604 10.155
C2 -0.337 0.793 0.444 1.368 -2.151 -6.436
C3 -0.161 1.568 -0.826 0.176 -0.277 -0.940
C4 -0.217 -0.724 0.359 -0.095 0.221 0.315
C5 1.225 -1.072 0.091 0.084 0.045 -0.008
O6 1.729 -1.171 -1.007 -0.031 -0.018 0.019
O7 1.922 -1.228 1.216 -0.025 0.014 0.011
C8 -1.210 -1.257 -0.683 -0.128 0.044 -0.030
O9 -2.360 -1.422 -0.389 0.087 0.008 -0.007
O10 -0.754 -1.473 -1.917 0.004 -0.011 0.034
H11 -0.734 0.780 2.517 0.427 2.046 -2.858
H12 -0.691 2.439 1.699 -0.234 3.628 -0.140
H13 -0.939 1.313 -1.548 0.020 0.031 -0.054
H14 -0.213 2.635 -0.629 0.007 -0.045 -0.008
H15 0.797 1.348 -1.299 0.008 0.044 -0.073
H16 -0.508 -1.148 1.316 -0.010 0.021 0.042
H17 2.837 -1.404 0.962 0.010 -0.007 -0.005
H18 0.212 -1.340 -1.928 0.012 0.009 -0.016